Calculated positions (Å), relaxed positions (Å), forces (eV/Å, ±0.009) and work on the way back, half of force times distance (eV), a distorted molecule. Atoms in the order of the SMILES, hydrogens last

# CC(C)CNC(=O)C(N)N

atom x y z x0 y0 z0 Fx Fy Fz work
C1 -0.412 -2.531 -0.038 -0.404 -2.531 -0.077 0.271 -0.185 -2.754 0.055
C2 0.233 -1.532 -1.152 0.192 -1.597 -1.121 -3.927 -2.304 1.085 0.172
C3 0.177 -2.196 -2.522 0.203 -2.250 -2.496 -0.658 -3.731 2.182 0.121
C4 -0.558 -0.207 -1.175 -0.579 -0.282 -1.191 -1.379 -2.126 -1.960 0.110
N5 -0.604 0.496 0.069 -0.539 0.475 0.042 2.818 1.532 -1.369 0.094
C6 0.476 1.348 0.309 0.479 1.300 0.329 1.058 -1.489 -0.888 0.028
O7 1.488 1.511 -0.456 1.420 1.520 -0.422 -3.392 -0.540 1.959 0.146
C8 0.431 1.970 1.713 0.419 1.947 1.718 1.761 -2.868 -0.735 0.021
N9 -0.862 1.858 2.227 -0.926 1.889 2.269 -2.584 1.034 2.791 0.157
N10 0.927 3.233 1.538 0.928 3.299 1.583 2.040 4.169 1.886 0.181
H11 -1.458 -2.823 -0.380 -1.433 -2.791 -0.340 1.190 0.477 0.643 0.035
H12 -0.396 -2.042 0.909 -0.412 -2.073 0.911 -0.217 0.141 0.734 0.000
H13 0.200 -3.464 -0.011 0.165 -3.458 -0.012 -0.473 0.698 0.133 0.010
H14 1.205 -1.400 -0.863 1.218 -1.352 -0.837 2.585 0.730 0.625 0.042
H15 0.585 -1.609 -3.223 0.663 -1.599 -3.240 1.603 2.206 -2.669 0.096
H16 0.751 -3.209 -2.550 0.757 -3.188 -2.479 -0.867 1.738 0.248 0.024
H17 -0.841 -2.445 -2.858 -0.815 -2.472 -2.823 0.119 0.190 0.362 0.005
H18 -1.674 -0.542 -1.442 -1.625 -0.477 -1.437 2.309 1.068 0.176 0.092
H19 -0.011 0.308 -2.030 -0.154 0.346 -1.974 -1.334 0.405 1.275 0.139
H20 -1.344 0.373 0.736 -1.249 0.387 0.750 0.217 0.279 0.164 0.013
H21 1.115 1.345 2.354 1.045 1.311 2.355 -0.636 0.057 -0.529 0.021
H22 -1.412 2.663 1.888 -1.446 2.683 1.913 0.284 -0.548 0.065 -0.009
H23 -0.917 1.961 3.287 -0.896 1.990 3.274 0.419 -0.277 -1.964 0.013
H24 1.651 3.301 0.824 1.640 3.302 0.861 -0.352 -0.381 0.108 0.004
H25 1.380 3.567 2.437 1.349 3.618 2.444 -0.851 -0.276 -1.568 0.001

Sum of the work: 1.572 eV. Energy above the relaxed shape: 1.584 eV